Geometry and vibrations (computed, gas phase, Å, at the energy minimum)

CS(=O)(=O)[C@@H](O)CC(=O)CCC(=O)O, C7H12O6S:

26
CS(=O)(=O)[C@@H](O)CC(=O)CCC(=O)O C7H12O6S
C 2.3400 1.4971 1.5730
S 1.0771 0.6504 2.4623
O 1.5835 0.3669 3.7828
O -0.1547 1.3725 2.3065
C 0.9277 -0.9939 1.6582
O 0.8892 -1.9639 2.6616
C -0.3481 -1.0736 0.8508
C -0.3773 -0.1411 -0.3304
O 0.6398 0.3181 -0.8089
C -1.7405 0.2050 -0.8757
C -1.6782 0.6535 -2.3198
C -1.2440 -0.4791 -3.2083
O -1.0344 -1.6068 -2.8415
O -1.1192 -0.0940 -4.4907
H 2.0410 1.5798 0.5328
H 3.2709 0.9476 1.6810
H 2.4180 2.4745 2.0437
H 1.8091 -1.0899 1.0179
H 1.3382 -1.6004 3.4380
H -1.2044 -0.8862 1.4978
H -0.4477 -2.0920 0.4655
H -2.1279 1.0028 -0.2364
H -2.4025 -0.6520 -0.7557
H -2.6465 1.0088 -2.6706
H -0.9697 1.4703 -2.4487
H -0.8394 -0.8744 -4.9853

Harmonic vibrations (cm^-1): 14, 29, 51, 54, 71, 118, 131, 195, 223, 238, 262, 280, 291, 310, 332, 406, 420, 456, 460, 492, 509, 528, 555, 618, 644, 653, 703, 780, 793, 855, 884, 973, 985, 994, 1006, 1028, 1078, 1115, 1139, 1161, 1174, 1192, 1230, 1260, 1289, 1314, 1325, 1351, 1354, 1381, 1418, 1431, 1439, 1453, 1456, 1458, 1463, 1471, 1767, 1813, 3043, 3048, 3050, 3064, 3077, 3104, 3112, 3126, 3170, 3188, 3709, 3772
Zero-point energy: 528.3 kJ/mol
Entropy at 298.15 K (vibrations below 60 cm^-1 counted as 60): 522.4 J/(mol K)
Rotational constants (GHz): 1.450, 0.288, 0.272

CS(=O)(=O)[C@@H](O)CC(=O)CO, C5H10O5S:

21
CS(=O)(=O)[C@@H](O)CC(=O)CO C5H10O5S
C -2.1124 -1.1459 -1.9329
S -1.0313 -1.1373 -0.5422
O -0.6911 -2.4894 -0.1965
O -1.5794 -0.2647 0.4615
C 0.4782 -0.3521 -1.1755
O 0.1788 0.7955 -1.9000
C 1.3920 -0.1255 0.0276
C 0.9194 0.9968 0.9246
O 0.5799 2.0761 0.4745
C 0.9154 0.7577 2.4069
O 0.5937 1.9100 3.1242
H -1.6686 -1.7493 -2.7198
H -2.2756 -0.1239 -2.2574
H -3.0358 -1.5992 -1.5802
H 0.9180 -1.0888 -1.8482
H 0.1581 1.5365 -1.2734
H 1.5002 -1.0532 0.5894
H 2.3758 0.1608 -0.3491
H 0.1983 -0.0512 2.5892
H 1.9050 0.3929 2.7000
H 0.2815 2.5541 2.4772

Harmonic vibrations (cm^-1): 43, 57, 92, 144, 168, 184, 202, 219, 284, 288, 316, 333, 379, 404, 454, 484, 517, 578, 624, 662, 768, 790, 834, 902, 971, 976, 990, 1031, 1083, 1142, 1170, 1171, 1214, 1272, 1280, 1312, 1325, 1351, 1363, 1391, 1455, 1456, 1464, 1465, 1481, 1486, 1752, 3010, 3046, 3056, 3067, 3085, 3114, 3170, 3191, 3636, 3753
Zero-point energy: 427.4 kJ/mol
Entropy at 298.15 K (vibrations below 60 cm^-1 counted as 60): 455.2 J/(mol K)
Rotational constants (GHz): 1.708, 0.657, 0.588

CS(=O)(=O)[C@@H](O)CC(=O)C[N+](=O)[O-], C5H9NO6S:

22
CS(=O)(=O)[C@@H](O)CC(=O)C[N+](=O)[O-] C5H9NO6S
C 0.8355 -2.8398 1.3901
S 0.1405 -1.2321 1.2100
O 0.0663 -0.5963 2.4948
O -1.0513 -1.3358 0.4056
C 1.3674 -0.3241 0.2249
O 1.8261 -1.0990 -0.8331
C 0.7064 0.9945 -0.1804
C -0.3635 0.7871 -1.2336
O -0.1287 0.1745 -2.2535
C -1.7568 1.3264 -0.9891
N -1.7260 2.7907 -0.7026
O -2.7137 3.2777 -0.1884
O -0.7172 3.4001 -1.0342
H 1.7789 -2.7567 1.9223
H 0.9688 -3.2792 0.4075
H 0.1140 -3.4010 1.9794
H 2.1943 -0.1320 0.9089
H 1.2616 -0.9143 -1.5999
H 0.3131 1.4933 0.7043
H 1.4687 1.6379 -0.6187
H -2.2164 0.8327 -0.1370
H -2.3679 1.1954 -1.8772

Harmonic vibrations (cm^-1): 23, 43, 52, 84, 108, 154, 168, 190, 221, 225, 289, 326, 333, 382, 427, 467, 493, 510, 552, 589, 606, 662, 720, 774, 802, 836, 897, 947, 972, 977, 981, 1027, 1126, 1168, 1181, 1226, 1237, 1280, 1312, 1333, 1351, 1361, 1394, 1409, 1454, 1461, 1463, 1466, 1476, 1615, 1764, 3068, 3074, 3088, 3106, 3130, 3171, 3177, 3192, 3649
Zero-point energy: 422.1 kJ/mol
Entropy at 298.15 K (vibrations below 60 cm^-1 counted as 60): 489.5 J/(mol K)
Rotational constants (GHz): 1.311, 0.449, 0.397